Molecules relaxed and distorted: calculated positions (nm); atoms in the order of the SMILES, hydrogens last

C=C(C)C(=O)C(=O)C#N:

Relaxed:
14
positions
C 0.1446 0.0292 0.0866
C 0.0740 -0.0043 -0.0222
C 0.1346 -0.0268 -0.1573
C -0.0730 -0.0152 -0.0171
O -0.1418 -0.0297 -0.1160
C -0.1494 -0.0127 0.1158
O -0.1095 -0.0578 0.2199
C -0.2860 0.0415 0.1036
N -0.3916 0.0887 0.0996
H 0.2519 0.0411 0.0800
H 0.0987 0.0446 0.1828
H 0.2423 -0.0134 -0.1531
H 0.1125 -0.1274 -0.1928
H 0.0925 0.0423 -0.2301

37.3 kJ/mol higher:
14
positions
C 0.1427 0.0257 0.0863
C 0.0740 -0.0023 -0.0230
C 0.1326 -0.0222 -0.1553
C -0.0750 -0.0146 -0.0179
O -0.1422 -0.0275 -0.1161
C -0.1480 -0.0127 0.1135
O -0.1117 -0.0601 0.2208
C -0.2901 0.0414 0.1053
N -0.3901 0.0898 0.1026
H 0.2511 0.0423 0.0800
H 0.1005 0.0465 0.1788
H 0.2415 -0.0142 -0.1539
H 0.1150 -0.1273 -0.1927
H 0.0948 0.0420 -0.2296

CC(=O)CC[C@](N)(C#N)[S@](C)=O:

415.3 kJ/mol higher:
24
positions
C -0.1064 0.3155 0.1293
C -0.0948 0.2166 0.0131
O -0.1859 0.1815 -0.0684
C 0.0534 0.1407 0.0040
C 0.0567 0.0159 -0.0706
C -0.0036 -0.0951 0.0248
N -0.1100 -0.0628 0.1040
C 0.1137 -0.1387 0.1260
N 0.1982 -0.1568 0.1930
S -0.0244 -0.2652 -0.0572
C 0.1278 -0.2869 -0.1517
O -0.1397 -0.2222 -0.1717
H -0.1071 0.2645 0.2019
H -0.0171 0.3894 0.1181
H -0.2055 0.3746 0.1057
H 0.1122 0.2130 -0.0637
H 0.0922 0.1385 0.0958
H 0.1603 -0.0130 -0.1005
H -0.0256 0.0162 -0.1516
H -0.1532 -0.1465 0.1576
H -0.1860 -0.0460 0.0246
H 0.1987 -0.2809 -0.0751
H 0.1430 -0.1987 -0.2141
H 0.1331 -0.3846 -0.1898

Relaxed:
24
positions
C -0.1061 0.3189 0.1142
C -0.0904 0.2120 0.0097
O -0.1806 0.1804 -0.0647
C 0.0466 0.1475 0.0005
C 0.0454 0.0105 -0.0659
C 0.0037 -0.0997 0.0312
N -0.1180 -0.0638 0.0996
C 0.1093 -0.1294 0.1282
N 0.1949 -0.1579 0.2007
S -0.0295 -0.2608 -0.0616
C 0.1283 -0.2807 -0.1452
O -0.1289 -0.2236 -0.1646
H -0.1053 0.2714 0.2124
H -0.0220 0.3882 0.1110
H -0.1996 0.3720 0.0999
H 0.1081 0.2161 -0.0583
H 0.0919 0.1435 0.0999
H 0.1445 -0.0122 -0.1046
H -0.0255 0.0101 -0.1488
H -0.1489 -0.1378 0.1614
H -0.1905 -0.0457 0.0309
H 0.2089 -0.2812 -0.0720
H 0.1399 -0.2009 -0.2179
H 0.1237 -0.3767 -0.1961

C=CC[C@H]1CC[C@H](c2ccccc2)C1=O:

45.6 kJ/mol higher:
31
positions
C -0.0268 -0.2504 0.4461
C -0.0048 -0.1257 0.3955
C -0.0806 -0.0673 0.2836
C 0.0088 -0.0368 0.1642
C 0.0637 -0.1583 0.0883
C 0.0913 -0.1070 -0.0504
C -0.0322 -0.0201 -0.0837
C -0.0144 0.0833 -0.1939
C 0.0710 0.1920 -0.1773
C 0.0872 0.2864 -0.2758
C 0.0221 0.2701 -0.4029
C -0.0568 0.1598 -0.4172
C -0.0808 0.0642 -0.3146
C -0.0702 0.0394 0.0522
O -0.1476 0.1276 0.0679
H -0.1034 -0.3123 0.4027
H 0.0340 -0.2901 0.5235
H 0.0745 -0.0712 0.4395
H -0.1292 0.0258 0.3158
H -0.1640 -0.1327 0.2567
H 0.0870 0.0312 0.1912
H -0.0102 -0.2400 0.0872
H 0.1502 -0.2002 0.1426
H 0.1055 -0.1839 -0.1203
H 0.1818 -0.0369 -0.0541
H -0.1138 -0.0879 -0.1103
H 0.1205 0.2077 -0.0798
H 0.1524 0.3682 -0.2605
H 0.0363 0.3395 -0.4770
H -0.1120 0.1434 -0.5100
H -0.1462 -0.0175 -0.3278

Relaxed:
31
positions
C -0.0266 -0.2496 0.4444
C -0.0055 -0.1274 0.3957
C -0.0829 -0.0662 0.2834
C 0.0053 -0.0368 0.1626
C 0.0644 -0.1576 0.0902
C 0.0917 -0.1058 -0.0514
C -0.0310 -0.0195 -0.0832
C -0.0141 0.0815 -0.1927
C 0.0699 0.1916 -0.1749
C 0.0890 0.2836 -0.2772
C 0.0241 0.2669 -0.3991
C -0.0602 0.1581 -0.4177
C -0.0792 0.0663 -0.3148
C -0.0688 0.0393 0.0532
O -0.1457 0.1301 0.0717
H -0.1049 -0.3128 0.4045
H 0.0327 -0.2891 0.5256
H 0.0738 -0.0667 0.4381
H -0.1290 0.0275 0.3153
H -0.1636 -0.1335 0.2534
H 0.0872 0.0296 0.1933
H -0.0097 -0.2379 0.0870
H 0.1532 -0.1972 0.1390
H 0.1069 -0.1850 -0.1243
H 0.1810 -0.0428 -0.0516
H -0.1142 -0.0861 -0.1088
H 0.1202 0.2060 -0.0801
H 0.1541 0.3685 -0.2615
H 0.0389 0.3384 -0.4787
H -0.1115 0.1447 -0.5118
H -0.1453 -0.0182 -0.3296

CN(C)/C=C/C(=O)OCC1CCC1:

30.0 kJ/mol higher:
30
positions
C 0.0448 -0.3958 0.2892
N 0.1041 -0.2669 0.2607
C 0.2470 -0.2648 0.2400
C 0.0280 -0.1716 0.2014
C 0.0714 -0.0631 0.1336
C -0.0277 0.0317 0.0844
O -0.1479 0.0234 0.0978
O 0.0320 0.1340 0.0191
C -0.0570 0.2320 -0.0364
C -0.1032 0.1981 -0.1718
C -0.1866 0.2938 -0.2536
C -0.1173 0.2380 -0.3800
C -0.0093 0.1769 -0.2881
H 0.0932 -0.4402 0.3760
H -0.0608 -0.3826 0.3112
H 0.0544 -0.4648 0.2048
H 0.2738 -0.2901 0.1368
H 0.2936 -0.3365 0.3071
H 0.2859 -0.1658 0.2626
H -0.0790 -0.1842 0.2133
H 0.1754 -0.0426 0.1137
H -0.1386 0.2503 0.0334
H 0.0039 0.3219 -0.0463
H -0.1676 0.0977 -0.1600
H -0.2952 0.2920 -0.2492
H -0.1516 0.3947 -0.2310
H -0.0856 0.3089 -0.4561
H -0.1778 0.1605 -0.4267
H 0.0744 0.2455 -0.2744
H 0.0294 0.0783 -0.3125

Relaxed:
30
positions
C 0.0448 -0.3958 0.2892
N 0.1041 -0.2669 0.2607
C 0.2470 -0.2648 0.2400
C 0.0280 -0.1716 0.2014
C 0.0714 -0.0631 0.1336
C -0.0277 0.0317 0.0844
O -0.1479 0.0234 0.0978
O 0.0320 0.1340 0.0191
C -0.0570 0.2320 -0.0364
C -0.1090 0.1890 -0.1708
C -0.1866 0.2938 -0.2536
C -0.1173 0.2380 -0.3800
C -0.0093 0.1769 -0.2881
H 0.0932 -0.4402 0.3760
H -0.0608 -0.3826 0.3112
H 0.0544 -0.4648 0.2048
H 0.2738 -0.2901 0.1368
H 0.2936 -0.3365 0.3071
H 0.2859 -0.1658 0.2626
H -0.0790 -0.1842 0.2133
H 0.1754 -0.0426 0.1137
H -0.1386 0.2503 0.0334
H 0.0039 0.3219 -0.0463
H -0.1676 0.0977 -0.1600
H -0.2952 0.2920 -0.2492
H -0.1516 0.3947 -0.2310
H -0.0856 0.3089 -0.4561
H -0.1778 0.1605 -0.4267
H 0.0744 0.2455 -0.2744
H 0.0294 0.0783 -0.3125

C1=CC(C2CC2)C=CO1:

Relaxed:
19
positions
C 0.0984 0.0415 0.2348
C 0.1196 0.0206 0.1051
C 0.0151 0.0443 -0.0001
C -0.0136 -0.0813 -0.0797
C 0.0742 -0.1150 -0.1967
C -0.0669 -0.0678 -0.2193
C -0.1085 0.0967 0.0669
C -0.1182 0.1137 0.1986
O -0.0184 0.0887 0.2887
H 0.1719 0.0237 0.3116
H 0.2164 -0.0173 0.0754
H 0.0520 0.1187 -0.0720
H -0.0508 -0.1643 -0.0211
H 0.1541 -0.0460 -0.2200
H 0.0967 -0.2187 -0.2157
H -0.0803 0.0324 -0.2576
H -0.1396 -0.1397 -0.2539
H -0.1952 0.1199 0.0066
H -0.2069 0.1498 0.2483

1092.0 kJ/mol higher:
19
positions
C 0.0804 0.0211 0.2341
C 0.1094 0.0003 0.0685
C 0.0033 0.0300 -0.0099
C -0.0123 -0.0758 -0.0709
C 0.0545 -0.1113 -0.1999
C -0.0635 -0.0589 -0.2038
C -0.1137 0.0752 0.0670
C -0.1124 0.1016 0.2117
O -0.0234 0.0853 0.2908
H 0.1733 0.0146 0.3291
H 0.2180 -0.0131 0.0638
H 0.0617 0.1264 -0.0779
H -0.0515 -0.1532 -0.0308
H 0.1608 -0.0377 -0.2073
H 0.1016 -0.2332 -0.2156
H -0.0721 0.0334 -0.2607
H -0.1415 -0.1276 -0.2556
H -0.1960 0.1379 -0.0048
H -0.2046 0.1546 0.2601

CC#CCO/C=C/OC(C)=O:

Relaxed:
21
positions
C -0.3206 0.1049 -0.1624
C -0.1768 0.1251 -0.1752
C -0.0576 0.1406 -0.1849
C 0.0871 0.1596 -0.1953
O 0.1588 0.0381 -0.2121
C 0.1653 -0.0430 -0.1035
C 0.1070 -0.0230 0.0145
O 0.1306 -0.1184 0.1128
C 0.0661 -0.1007 0.2306
C 0.0992 -0.2120 0.3252
O -0.0078 -0.0087 0.2533
H -0.3416 0.0268 -0.0896
H -0.3644 0.0760 -0.2576
H -0.3690 0.1964 -0.1287
H 0.1247 0.2119 -0.1069
H 0.1110 0.2188 -0.2832
H 0.2263 -0.1301 -0.1219
H 0.0416 0.0578 0.0423
H 0.2061 -0.2313 0.3251
H 0.0488 -0.3027 0.2923
H 0.0651 -0.1857 0.4247

38.3 kJ/mol higher:
21
positions
C -0.3208 0.1020 -0.1639
C -0.1757 0.1244 -0.1738
C -0.0540 0.1399 -0.1842
C 0.0899 0.1605 -0.1932
O 0.1610 0.0372 -0.2102
C 0.1651 -0.0459 -0.1075
C 0.1104 -0.0237 0.0131
O 0.1317 -0.1192 0.1117
C 0.0652 -0.1021 0.2338
C 0.1001 -0.2148 0.3267
O -0.0080 -0.0120 0.2534
H -0.3456 0.0257 -0.0925
H -0.3630 0.0769 -0.2569
H -0.3674 0.1986 -0.1283
H 0.1262 0.2074 -0.1085
H 0.1144 0.2180 -0.2838
H 0.2267 -0.1278 -0.1237
H 0.0444 0.0603 0.0456
H 0.2059 -0.2284 0.3253
H 0.0532 -0.3017 0.2934
H 0.0660 -0.1842 0.4244